Conformers (calculated, gas phase, atoms numbered as in the SMILES, hydrogens last, from a machine-learned potential, ±0.4 kJ/mol):

O/N=C/C1(F)CCCC1

conformer: shape | ΔE (kJ/mol)
1: H10-O1-N2-C3 -178°; N2-C3-C4-F5 -138° | 0.0
2: H10-O1-N2-C3 -179°; N2-C3-C4-F5 -140° | 0.0
3: H10-O1-N2-C3 -179°; N2-C3-C4-F5 -138° | 0.5
4: H10-O1-N2-C3 -179°; N2-C3-C4-F5 -134° | 0.7
5: H10-O1-N2-C3 180°; N2-C3-C4-F5 0° | 7.8

O/N=C\C1(F)CCCC1

1: H10-O1-N2-C3 179°; N2-C3-C4-F5 -175° | 0.0
2: H10-O1-N2-C3 179°; N2-C3-C4-F5 -67° | 12.9
3: H10-O1-N2-C3 -179°; N2-C3-C4-F5 67° | 16.6
4: H10-O1-N2-C3 14°; N2-C3-C4-F5 -38° | 23.7